Isomers of C14H11NO2S (calculated, isolated molecules, 298.15 K, from a machine-learned potential, ±1.2 kJ/mol)

isomer: relative enthalpy (kJ/mol)
O=[N+]([O-])c1ccc(/C=C/C=C/c2cccs2)cc1: 0.0
O=[N+]([O-])c1ccc(/C=C\C=C\c2cccs2)cc1: 9.7
O=[N+]([O-])c1ccc(/C=C\C=C/c2cccs2)cc1: 19.0
O=[N+]([O-])c1ccc(/C=C/C=C\c2cccs2)cc1: 8.4